Calculated forces (±0.009 eV/Å), one bond to hydrogen stretched or pressed. Atoms in the order of the SMILES, hydrogens last

molecule	bond	relaxed length (Å)	length (Å)	force on H, away from its neighbour (eV/Å)	energy above the relaxed shape (eV)
C=CCC/C(C#CC)=N\O	C4–H17	1.09	1.31	-3.95	0.53
C=C(C)/C=C(\C)OC(C)=O	C3–H13	1.09	0.97	6.34	0.36
CC(=O)OCOC(=O)CP(=O)(O)O	C1–H14	1.09	0.96	6.36	0.36
OC[C@H]1C=C1C(F)(F)F	C3–H13	1.08	1.41	-4.36	0.97
CCC(=O)N(C)CCOC	C7–H20	1.09	1.20	-2.63	0.16
FC(F)[C@H]1N[C@H]1[C@H]1CO1	C8–H15	1.08	0.99	3.83	0.15